# Computed torsional profiles (gas phase, the rest relaxed at each angle, atoms numbered as in the SMILES, hydrogens last, ±0.4 kJ/mol)

## Cc1ccc(/C=N/O)cc1

C4-C5-C6-N7 angle (degrees)	energy (kJ/mol)
0	0
15	1
30	4
45	8
60	14
75	19
90	21
105	19
120	14
135	8
150	4
165	1
180	0
195	1
210	4
225	8
240	14
255	19
270	21
285	19
300	14
315	8
330	4
345	1

## C#CC[C@@H]1CNC1=O

C2-C3-C4-C5 angle (degrees)	energy (kJ/mol)
0	13
15	8
30	3
45	1
60	3
75	10
90	19
105	25
120	25
135	20
150	14
165	9
180	9
195	12
210	15
225	17
240	14
255	8
270	3
285	0
300	1
315	6
330	11
345	14

## Clc1ccc(/C=C/Br)cc1

C4-C5-C6-C7 angle (degrees)	energy (kJ/mol)
0	0
15	0
30	1
45	3
60	7
75	11
90	13
105	11
120	7
135	3
150	1
165	0
180	0
195	0
210	1
225	3
240	7
255	11
270	13
285	11
300	7
315	3
330	1
345	0